Calculated bonds broken and formed (gas phase, 298.15 K, bond dissociation enthalpies in kJ/mol, ±2 kJ/mol)

C1=CC(Oc2ccccc2)CCC1 + N → Nc1ccccc1 + OC1C=CCCC1: ΔH -3.7 kJ/mol
  broken: C-O in C1=CC(Oc2ccccc2)CCC1 423.3, N-H in N 448.6
  formed: C-N in Nc1ccccc1 434.9, O-H in OC1C=CCCC1 440.7

ClCCCCCCc1ccccc1 + [H][H] → CCCCc1ccccc1 + CCCl: ΔH -41.4 kJ/mol
  broken: C-C in ClCCCCCCc1ccccc1 371.3, H-H in [H][H] 435.4
  formed: C-H in CCCCc1ccccc1 423.4, C-H in CCCl 424.7

CCNC(=O)OCF + OO → CCNO + O=C(O)OCF: ΔH -90.9 kJ/mol
  broken: N-C in CCNC(=O)OCF 431.6, O-O in OO 209.5
  formed: N-O in CCNO 264.0, C-O in O=C(O)OCF 468.0

CCP(=O)(O)O + BrBr → O=P(O)(O)CCBr + Br: ΔH -39.4 kJ/mol
  broken: C-H in CCP(=O)(O)O 424.3, Br-Br in BrBr 192.5
  formed: C-Br in O=P(O)(O)CCBr 291.5, H-Br in Br 364.7